## Computed reaction enthalpies from bond strengths (gas phase, 298.15 K, bond dissociation enthalpies in kJ/mol, machine-learned potential, ±2 kJ/mol)

N#Cc1ccc(C(O)CC(=O)CS)cc1 + chlorine (ClCl) → O=C(CS)CCl + N#Cc1ccc(C(O)Cl)cc1; broken C-C in N#Cc1ccc(C(O)CC(=O)CS)cc1 293, Cl-Cl in chlorine (ClCl) 242; formed C-Cl in O=C(CS)CCl 317, C-Cl in N#Cc1ccc(C(O)Cl)cc1 287; ΔH 535 - 604 = -69 kJ/mol

CS(=O)(=O)c1ncco1 + bromine (BrBr) → hydrogen bromide (Br) + CS(=O)(=O)c1nc(Br)co1; broken H-C in CS(=O)(=O)c1ncco1 502, Br-Br in bromine (BrBr) 192; formed H-Br in hydrogen bromide (Br) 365, C-Br in CS(=O)(=O)c1nc(Br)co1 356; ΔH 694 - 721 = -27 kJ/mol